Conformers of COC(=O)[C@@H]1CC[C@@](/C=N/O)(CCCC2CCC2)[C@@H](C(N)=O)[C@H]1Cl, computed (isolated molecules, atoms numbered as in the SMILES, hydrogens last, ±0.4 kJ/mol)

| conformer | shape | relative energy (kJ/mol) |
| --- | --- | --- |
| 1 | C1-O2-C3-O4 0°; O2-C3-C5-C6 -105°; C7-C8-C9-N10 -130°; C9-N10-O11-H34 -178°; C7-C8-C12-C13 179°; C3 on C5 equatorial; C9 on C8 axial; C12 on C8 equatorial; C20 on C19 axial; Cl24 on C23 equatorial | 0.00 |
| 2 | C1-O2-C3-O4 1°; O2-C3-C5-C6 -103°; C7-C8-C9-N10 -140°; C9-N10-O11-H34 -177°; C7-C8-C12-C13 -63°; C3 on C5 equatorial; C9 on C8 axial; C12 on C8 equatorial; C20 on C19 axial; Cl24 on C23 equatorial | 4.75 |
| 3 | C1-O2-C3-O4 0°; O2-C3-C5-C6 -103°; C7-C8-C9-N10 19°; C9-N10-O11-H34 178°; C7-C8-C12-C13 -179°; C3 on C5 equatorial; C9 on C8 axial; C12 on C8 equatorial; C20 on C19 axial; Cl24 on C23 equatorial | 6.59 |
| 4 | C1-O2-C3-O4 0°; O2-C3-C5-C6 -103°; C7-C8-C9-N10 43°; C9-N10-O11-H34 178°; C7-C8-C12-C13 171°; C3 on C5 equatorial; C9 on C8 axial; C12 on C8 equatorial; C20 on C19 axial; Cl24 on C23 equatorial | 11.19 |
| 5 | C1-O2-C3-O4 0°; O2-C3-C5-C6 -103°; C7-C8-C9-N10 -126°; C9-N10-O11-H34 -179°; C7-C8-C12-C13 -174°; C3 on C5 equatorial; C9 on C8 axial; C12 on C8 equatorial; C20 on C19 axial; Cl24 on C23 equatorial | 17.79 |